Heats of reaction (computed, gas phase, 298.15 K, machine-learned potential, ±4 kJ/mol)

reaction	ΔH (kJ/mol)
C=Cc1cccc(NCc2ccccc2)c1 + bromine (BrBr) ⇌ BrCC(Br)c1cccc(NCc2ccccc2)c1	-114
C=Cc1cccc(NCc2ccccc2)c1 + methane (C) ⇌ C=Cc1cccc(NC)c1 + toluene (Cc1ccccc1)	19
C=Cc1cccc(NCc2ccccc2)c1 + chlorine (ClCl) ⇌ C=Cc1cccc(NCc2ccc(Cl)cc2)c1 + hydrogen chloride (Cl)	-121
C=Cc1cccc(NCc2ccccc2)c1 + hydrogen ([H][H]) ⇌ CCc1cccc(NCc2ccccc2)c1	-117
C=Cc1cccc(NCc2ccccc2)c1 + nitric acid (O[N+](=O)[O-]) ⇌ C=Cc1cccc(NCc2cccc([N+](=O)[O-])c2)c1 + water (O)	-127
C=Cc1cccc(NCc2ccccc2)c1 + hydrogen chloride (Cl) ⇌ ClCCc1cccc(NCc2ccccc2)c1	-52
C=Cc1cccc(NCc2ccccc2)c1 + water (O) ⇌ CC(O)c1cccc(NCc2ccccc2)c1	-39
C=Cc1cccc(NCc2ccccc2)c1 + 1,3-butadiene (C=CC=C) ⇌ C1=CCC(c2cccc(NCc3ccccc3)c2)CC1	-154
CSc1cccc(S(=O)(=O)NC[N+](=O)[O-])c1 + nitric acid (O[N+](=O)[O-]) ⇌ CSc1cc([N+](=O)[O-])cc(S(=O)(=O)NC[N+](=O)[O-])c1 + water (O)	-116
CSc1cccc(S(=O)(=O)NC[N+](=O)[O-])c1 + chlorine (ClCl) ⇌ O=[N+]([O-])CNS(=O)(=O)c1cccc(SCCl)c1 + hydrogen chloride (Cl)	-96
CSc1cccc(S(=O)(=O)NC[N+](=O)[O-])c1 + chlorine (ClCl) ⇌ CSc1cc(S(=O)(=O)NC[N+](=O)[O-])ccc1Cl + hydrogen chloride (Cl)	-112
CSc1cccc(S(=O)(=O)NC[N+](=O)[O-])c1 + chlorine (ClCl) ⇌ CSc1cc(Cl)cc(S(=O)(=O)NC[N+](=O)[O-])c1 + hydrogen chloride (Cl)	-118
CSc1cccc(S(=O)(=O)NC[N+](=O)[O-])c1 + hydrogen peroxide (OO) ⇌ CS(=O)c1cccc(S(=O)(=O)NC[N+](=O)[O-])c1 + water (O)	-195
CSc1cccc(S(=O)(=O)NC[N+](=O)[O-])c1 + 3 hydrogen ([H][H]) ⇌ CSc1cccc(S(=O)(=O)NCN)c1 + 2 water (O)	-437
CSc1cccc(S(=O)(=O)NC[N+](=O)[O-])c1 + nitric acid (O[N+](=O)[O-]) ⇌ CSc1ccc([N+](=O)[O-])c(S(=O)(=O)NC[N+](=O)[O-])c1 + water (O)	-103
CSc1cccc(S(=O)(=O)NC[N+](=O)[O-])c1 + chlorine (ClCl) ⇌ CSc1cccc(S(=O)(=O)NC(Cl)[N+](=O)[O-])c1 + hydrogen chloride (Cl)	-92
O=C(O)c1cnccc1CO + chlorine (ClCl) ⇌ O=C(O)c1cnc(Cl)cc1CO + hydrogen chloride (Cl)	-128
O=C(O)c1cnccc1CO + methylamine (CN) ⇌ CNC(=O)c1cnccc1CO + water (O)	-35
O=C(O)c1cnccc1CO + nitric acid (O[N+](=O)[O-]) ⇌ O=C(O)c1cnc([N+](=O)[O-])cc1CO + water (O)	-112
O=C(O)c1cnccc1CO + nitric acid (O[N+](=O)[O-]) ⇌ O=C(O)c1cncc([N+](=O)[O-])c1CO + water (O)	-93
O=C(O)c1cnccc1CO + methane (C) ⇌ methanol (CO) + Cc1ccncc1C(=O)O	24
O=C(O)c1cnccc1CO + methanol (CO) ⇌ COC(=O)c1cnccc1CO + water (O)	-22
O=C(O)c1cnccc1CO ⇌ O=Cc1ccncc1C(=O)O + hydrogen ([H][H])	86
O=C(O)c1cnccc1CO + chlorine (ClCl) ⇌ O=C(O)c1cnccc1C(O)Cl + hydrogen chloride (Cl)	-124